# Conformers (computed, isolated molecules, atoms numbered as in the SMILES, hydrogens last, from a machine-learned potential, ±0.4 kJ/mol)

## C/N=C(/CS(C)(=O)=O)P(C)C

conformer: shape | ΔE (kJ/mol)
1: N2-C3-C4-S5 87°; C3-C4-S5-C6 -71°; N2-C3-P9-C10 -175° | 0.00
2: N2-C3-C4-S5 -93°; C3-C4-S5-C6 69°; N2-C3-P9-C10 -174° | 4.18

## C/N=C(\CS(C)(=O)=O)P(C)C

1: N2-C3-C4-S5 79°; C3-C4-S5-C6 58°; N2-C3-P9-C10 9° | 0.00
2: N2-C3-C4-S5 86°; C3-C4-S5-C6 63°; N2-C3-P9-C10 7° | 2.53
3: N2-C3-C4-S5 116°; C3-C4-S5-C6 -44°; N2-C3-P9-C10 137° | 5.44
4: N2-C3-C4-S5 81°; C3-C4-S5-C6 -178°; N2-C3-P9-C10 -119° | 5.47
5: N2-C3-C4-S5 93°; C3-C4-S5-C6 -58°; N2-C3-P9-C10 -180° | 10.21

## CC(=O)CCN(C)C(=O)Cc1ccncc1

1: C1-C2-C4-C5 -174°; C2-C4-C5-N6 166°; C4-C5-N6-C7 70°; C5-N6-C8-O9 168°; N6-C8-C10-C11 76° | 0.00
2: C1-C2-C4-C5 -160°; C2-C4-C5-N6 66°; C4-C5-N6-C7 -110°; C5-N6-C8-O9 -2°; N6-C8-C10-C11 81° | 1.17
3: C1-C2-C4-C5 88°; C2-C4-C5-N6 53°; C4-C5-N6-C7 68°; C5-N6-C8-O9 -9°; N6-C8-C10-C11 73° | 3.77
4: C1-C2-C4-C5 -78°; C2-C4-C5-N6 -62°; C4-C5-N6-C7 -74°; C5-N6-C8-O9 0°; N6-C8-C10-C11 72° | 4.00
5: C1-C2-C4-C5 154°; C2-C4-C5-N6 -74°; C4-C5-N6-C7 -75°; C5-N6-C8-O9 166°; N6-C8-C10-C11 83° | 7.42

## Cc1ccc(CC(=O)/N=C/[SiH3])cc1

1: C4-C5-C6-C7 107°; C5-C6-C7-O8 109°; C6-C7-N9-C10 104° | 0.00
2: C4-C5-C6-C7 74°; C5-C6-C7-O8 -108°; C6-C7-N9-C10 -101° | 0.03
3: C4-C5-C6-C7 109°; C5-C6-C7-O8 108°; C6-C7-N9-C10 105° | 0.20

## Cc1ccc(CC(=O)/N=C\[SiH3])cc1

1: C4-C5-C6-C7 80°; C5-C6-C7-O8 -110°; C6-C7-N9-C10 -134° | 0.00
2: C4-C5-C6-C7 95°; C5-C6-C7-O8 103°; C6-C7-N9-C10 129° | 0.06
3: C4-C5-C6-C7 75°; C5-C6-C7-O8 -108°; C6-C7-N9-C10 -138° | 0.08
4: C4-C5-C6-C7 81°; C5-C6-C7-O8 -104°; C6-C7-N9-C10 -131° | 0.08
5: C4-C5-C6-C7 91°; C5-C6-C7-O8 109°; C6-C7-N9-C10 108° | 0.11

## O=Cc1cc(NC(=O)c2cncnc2OC(F)(F)F)cnn1

1: O1-C2-C3-C4 0°; C4-C5-N6-C7 1°; C5-N6-C7-O8 0°; N6-C7-C9-C10 180°; N13-C14-O15-C16 1° | 0.00
2: O1-C2-C3-C4 0°; C4-C5-N6-C7 -180°; C5-N6-C7-O8 1°; N6-C7-C9-C10 177°; N13-C14-O15-C16 0° | 1.46